Vibrations, calculated (isolated molecules, harmonic):

C#CCN(C)/C=C\C1CC1, C9H13N

Frequencies (harmonic, cm-1): 27, 71, 75, 129, 151, 211, 222, 294, 312, 329, 350, 411, 522, 604, 638, 665, 676, 759, 778, 824, 836, 895, 921, 932, 945, 974, 987, 1046, 1056, 1076, 1146, 1154, 1168, 1182, 1208, 1218, 1252, 1301, 1345, 1355, 1374, 1448, 1469, 1474, 1483, 1500, 1512, 1517, 1705, 2164, 2984, 3059, 3088, 3115, 3128, 3134, 3142, 3147, 3167, 3174, 3229, 3243, 3462
Zero-point energy: 124.0 kcal/mol
Entropy at 298.15 K (vibrations below 60 cm^-1 counted as 60): 432.7 J/(mol K)
Rotational constants (GHz): 2.250, 0.770, 0.659

C#CCN(C)/C=C/CC=C, C9H13N

Frequencies (harmonic, cm-1): 33, 60, 74, 109, 129, 194, 203, 257, 309, 330, 334, 389, 428, 449, 544, 611, 647, 666, 681, 813, 861, 907, 925, 932, 953, 964, 993, 1022, 1079, 1096, 1141, 1154, 1218, 1233, 1269, 1303, 1320, 1334, 1370, 1386, 1399, 1455, 1458, 1479, 1481, 1496, 1520, 1689, 1713, 2166, 2992, 3020, 3056, 3064, 3090, 3102, 3132, 3140, 3151, 3152, 3180, 3234, 3461
Zero-point energy: 123.4 kcal/mol
Entropy at 298.15 K (vibrations below 60 cm^-1 counted as 60): 445.9 J/(mol K)
Rotational constants (GHz): 2.229, 0.602, 0.536

C#CCN(C)/C=C\CC=C, C9H13N

Frequencies (harmonic, cm-1): 36, 65, 98, 129, 142, 174, 214, 234, 292, 321, 346, 403, 439, 553, 567, 632, 636, 663, 666, 776, 849, 896, 921, 942, 959, 962, 984, 1023, 1031, 1070, 1113, 1156, 1178, 1208, 1263, 1306, 1325, 1350, 1356, 1374, 1437, 1450, 1465, 1484, 1489, 1501, 1517, 1688, 1710, 2164, 2986, 3020, 3055, 3063, 3089, 3123, 3127, 3135, 3141, 3152, 3179, 3238, 3463
Zero-point energy: 123.4 kcal/mol
Entropy at 298.15 K (vibrations below 60 cm^-1 counted as 60): 438.5 J/(mol K)
Rotational constants (GHz): 1.767, 1.007, 0.752

C#CCN(C)/C=C\Oc1ccccc1, C12H13NO

Frequencies (harmonic, cm-1): 25, 40, 49, 77, 127, 170, 183, 222, 272, 281, 298, 330, 417, 420, 426, 506, 522, 566, 621, 626, 637, 668, 702, 742, 755, 767, 823, 838, 900, 905, 912, 930, 979, 988, 996, 1016, 1041, 1052, 1096, 1111, 1156, 1170, 1180, 1186, 1249, 1274, 1326, 1338, 1353, 1372, 1382, 1433, 1465, 1483, 1491, 1496, 1524, 1531, 1640, 1650, 1734, 2168, 2997, 3068, 3091, 3133, 3140, 3178, 3182, 3190, 3198, 3203, 3210, 3214, 3460
Zero-point energy: 138.5 kcal/mol
Entropy at 298.15 K (vibrations below 60 cm^-1 counted as 60): 481.4 J/(mol K)
Rotational constants (GHz): 1.512, 0.405, 0.383